Bond dissociation enthalpies, calculated (gas phase, 298.15 K, some bonds left out, machine-learned potential, ±0.5 kcal/mol):

**C=Cc1cc(O)n[nH]1**

bond: radicals formed, bond dissociation enthalpy (kcal/mol)
- C-C: [CH]=C (vinyl radical) + Oc1c[c][nH]n1, 123.5
- C-H: C=Cc1[c]c(O)n[nH]1 + [H] (hydrogen atom), 121.8
- C-O: C=Cc1c[c]n[nH]1 + [OH] (hydroxyl radical), 117.6
- C-H: [CH]=Cc1cc(O)n[nH]1 + [H] (hydrogen atom), 111.0
- C-H: C=[C]c1cc(O)n[nH]1 + [H] (hydrogen atom), 104.8
- N-H: C=CC1=CC(O)=N[N]1 + [H] (hydrogen atom), 94.3
- O-H: C=Cc1cc([O])n[nH]1 + [H] (hydrogen atom), 87.4

**NNc1nc[nH]n1**

- C-H: NNc1n[c][nH]n1 + [H] (hydrogen atom), 118.0
- C-N: [NH]N + [c]1nc[nH]n1, 93.8
- N-H: NNC1=N[N]C=N1 + [H] (hydrogen atom), 92.0
- N-H: [NH]Nc1nc[nH]n1 + [H] (hydrogen atom), 81.9
- N-H: N[N]c1nc[nH]n1 + [H] (hydrogen atom), 76.9
- N-N: [NH2] (amino radical) + [NH]c1nc[nH]n1, 58.8

**CC(C)CCOO**

- C-H: [CH2]C(C)CCOO + [H] (hydrogen atom), 101.6
- C-H: CC(C)[CH]COO + [H] (hydrogen atom), 99.7
- C-H: C[C](C)CCOO + [H] (hydrogen atom), 96.5
- C-C: C[CH]C (isopropyl radical) + [CH2]COO, 88.2
- C-C: [CH3] (methyl radical) + C[CH]CCOO, 88.1
- O-H: CC(C)CCO[O] + [H] (hydrogen atom), 85.0
- C-O: [CH2]CC(C)C + [O]O, 70.2
- O-O: CC(C)CC[O] + [OH] (hydroxyl radical), 44.1

**C=CCCCC(=O)O**

- C-H: [CH]=CCCCC(=O)O + [H] (hydrogen atom), 111.2
- C-O: C=CCCC[C]=O + [OH] (hydroxyl radical), 109.5
- O-H: C=CCCCC([O])=O + [H] (hydrogen atom), 109.5
- C-H: C=[C]CCCC(=O)O + [H] (hydrogen atom), 107.6
- C-C: [CH]=C (vinyl radical) + [CH2]CCC(=O)O, 100.7
- C-H: C=CC[CH]CC(=O)O + [H] (hydrogen atom), 100.0
- C-H: C=CCC[CH]C(=O)O + [H] (hydrogen atom), 94.4
- C-C: [CH2]CCC=C + O=[C]O, 93.6
- C-C: [CH2]CC=C + [CH2]C(=O)O, 86.7
- C-H: C=C[CH]CCC(=O)O + [H] (hydrogen atom), 85.7
- C-C: [CH2]C=C (allyl radical) + [CH2]CC(=O)O, 75.2

**CNCC(C)=O**

- C-H: [CH2]C(=O)CNC + [H] (hydrogen atom), 96.4
- N-H: C[N]CC(C)=O + [H] (hydrogen atom), 95.1
- C-H: [CH2]NCC(C)=O + [H] (hydrogen atom), 92.1
- C-C: CNC[C]=O + [CH3] (methyl radical), 83.8
- C-N: [CH3] (methyl radical) + CC(=O)C[NH], 81.4
- C-N: C[NH] + [CH2]C(C)=O, 77.1
- C-C: [CH2]NC + C[C]=O (acetyl radical), 75.9
- C-H: CN[CH]C(C)=O + [H] (hydrogen atom), 75.1

**CSCC(=N)B(O)O**

- B-O: CSCC(=N)[B]O + [OH] (hydroxyl radical), 152.2
- O-H: CSCC(=N)B([O])O + [H] (hydrogen atom), 110.7
- C-B: CSC[C]=N + O[B]O, 102.3
- C-H: [CH2]SCC(=N)B(O)O + [H] (hydrogen atom), 94.6
- N-H: CSCC(=[N])B(O)O + [H] (hydrogen atom), 88.1
- C-H: CS[CH]C(=N)B(O)O + [H] (hydrogen atom), 81.8
- C-C: [CH2]SC + N=[C]B(O)O, 78.4
- C-S: [CH3] (methyl radical) + N=C(C[S])B(O)O, 75.0
- C-S: C[S] + [CH2]C(=N)B(O)O, 62.6

**O=C(C=C[N+](=O)[O-])CO**

- C-H: O=C(C=[C][N+](=O)[O-])CO + [H] (hydrogen atom), 116.9
- C-H: O=C([C]=C[N+](=O)[O-])CO + [H] (hydrogen atom), 111.3
- O-H: [O]CC(=O)C=C[N+](=O)[O-] + [H] (hydrogen atom), 108.7
- C-C: O=[C]CO + [CH]=C[N+](=O)[O-], 97.8
- C-O: [CH2]C(=O)C=C[N+](=O)[O-] + [OH] (hydroxyl radical), 88.3
- C-H: O=C([CH]O)C=C[N+](=O)[O-] + [H] (hydrogen atom), 77.7
- C-C: O=[C]C=C[N+](=O)[O-] + [CH2]O, 74.5
- C-N: [CH]=CC(=O)CO + O=[N+][O-], 67.4

**C=CCc1ccn[nH]1**

- C-H: C=CCc1[c]cn[nH]1 + [H] (hydrogen atom), 120.4
- C-H: C=CCc1c[c]n[nH]1 + [H] (hydrogen atom), 117.0
- C-H: [CH]=CCc1ccn[nH]1 + [H] (hydrogen atom), 111.4
- C-H: C=[C]Cc1ccn[nH]1 + [H] (hydrogen atom), 108.9
- N-H: C=CCC1=CC=N[N]1 + [H] (hydrogen atom), 106.7
- C-C: [CH2]C=C (allyl radical) + [c]1ccn[nH]1, 96.4
- C-C: [CH]=C (vinyl radical) + [CH2]c1ccn[nH]1, 88.6
- C-H: C=C[CH]c1ccn[nH]1 + [H] (hydrogen atom), 78.6